Computed positions (nm) and forces (kJ/mol/nm, ±9), one bond to hydrogen stretched or pressed. Atoms in the order of the SMILES, hydrogens last

molecule                          bond     relaxed length (nm)  length (nm)  force on H, away from its neighbour (kJ/mol/nm)  energy above the relaxed shape (kJ/mol)
CP(C)CC(=O)CC(F)(F)F              C1–H14   0.1089               0.1198       -2578                                            15.5
NC[C@@H](Cc1ccc(Cl)cc1)[C@H]1CO1  N1–H16   0.1010               0.1213       -4583                                            57.4
COC/C=C/C(=O)O                    C4–H14   0.1084               0.1300       -4015                                            53.2
O=C/C=C\C(O)O                     C3–H9    0.1082               0.0951       6467                                             37.1
CC(=O)C[C@@H](C=O)C[C@H]1CO1      C10–H22  0.1082               0.1300       -3948                                            52.7
C[S@@](=O)[C@H]1CC[C@H](C(F)F)C1  C11–H23  0.1092               0.1004       3564                                             14.4
COC(=O)C(=O)C(=O)[SiH3]           C1–H11   0.1086               0.1411       -4419                                            97.2
O=C(O)C/C=C\CCl                   C7–H15   0.1084               0.1301       -3913                                            52.1

# CP(C)CC(=O)CC(F)(F)F

Positions:
C1 0.1018 0.2202 -0.0967
P2 0.1367 0.0447 -0.0570
C3 0.2741 0.0659 0.0625
C4 0.0000 0.0162 0.0663
C5 -0.1306 0.0036 -0.0065
O6 -0.2065 0.0969 -0.0195
C7 -0.1621 -0.1302 -0.0723
C8 -0.2154 -0.2322 0.0249
F9 -0.2513 -0.3441 -0.0388
F10 -0.3225 -0.1874 0.0907
F11 -0.1242 -0.2670 0.1170
H12 0.1793 0.2581 -0.1633
H13 0.0981 0.2819 -0.0068
H14 -0.0034 0.2283 -0.1534
H15 0.3629 0.0993 0.0089
H16 0.2497 0.1389 0.1398
H17 0.2972 -0.0297 0.1093
H18 -0.0057 0.0996 0.1362
H19 0.0237 -0.0761 0.1193
H20 -0.2385 -0.1139 -0.1479
H21 -0.0727 -0.1722 -0.1182

Forces:
C1 -2027 129 -1113
P2 -68 -5 -50
C3 3 34 -5
C4 -7 -16 2
C5 34 -22 17
O6 -33 28 -4
C7 1 3 -16
C8 -22 -40 19
F9 9 21 6
F10 20 1 -12
F11 -6 9 -7
H12 -75 2 -36
H13 -84 14 -44
H14 2262 -157 1227
H15 -2 4 0
H16 5 4 8
H17 -3 -17 3
H18 -3 6 10
H19 1 9 -7
H20 1 -6 1
H21 -4 -1 0

# NC[C@@H](Cc1ccc(Cl)cc1)[C@H]1CO1

Positions:
N1 0.0546 0.2661 0.1083
C2 0.1230 0.1417 0.0735
C3 0.0567 0.0222 0.1411
C4 -0.0925 0.0075 0.1066
C5 -0.1189 -0.0154 -0.0397
C6 -0.1394 0.0922 -0.1262
C7 -0.1614 0.0723 -0.2620
C8 -0.1628 -0.0573 -0.3118
Cl9 -0.1902 -0.0834 -0.4809
C10 -0.1430 -0.1663 -0.2282
C11 -0.1212 -0.1445 -0.0927
C12 0.1327 -0.1027 0.1063
C13 0.2300 -0.1624 0.1974
O14 0.0995 -0.2193 0.1822
H15 0.0652 0.2851 0.2071
H16 0.1051 0.3596 0.0498
H17 0.2294 0.1417 0.1001
H18 0.1171 0.1295 -0.0348
H19 0.0634 0.0353 0.2496
H20 -0.1441 0.0977 0.1391
H21 -0.1315 -0.0764 0.1643
H22 -0.1380 0.1928 -0.0860
H23 -0.1775 0.1556 -0.3287
H24 -0.1450 -0.2664 -0.2688
H25 -0.1058 -0.2292 -0.0269
H26 0.1447 -0.1225 0.0001
H27 0.3108 -0.2229 0.1582
H28 0.2478 -0.1152 0.2932

Forces:
N1 1414 3216 -2281
C2 233 116 -113
C3 -60 42 75
C4 -4 4 -32
C5 -5 8 16
C6 2 54 26
C7 9 -30 -5
C8 -2 4 14
Cl9 0 -1 -6
C10 4 -18 -30
C11 4 -12 26
C12 29 -23 -30
C13 3 -9 -32
O14 -5 8 -2
H15 171 197 5
H16 -1741 -3540 2342
H17 -14 -23 -10
H18 -4 -5 7
H19 0 -6 -2
H20 -3 -1 0
H21 -7 -10 5
H22 1 -27 -13
H23 -6 13 -3
H24 -3 11 4
H25 -3 8 -7
H26 -2 2 11
H27 -15 11 5
H28 7 11 28

# COC/C=C/C(=O)O

Positions:
C1 0.2851 0.0528 -0.0121
O2 0.1528 0.0046 -0.0080
C3 0.0601 0.1090 0.0043
C4 -0.0787 0.0559 0.0081
C5 -0.1103 -0.0734 0.0014
C6 -0.2521 -0.1136 0.0060
O7 -0.3468 -0.0396 0.0157
O8 -0.2657 -0.2478 -0.0023
H9 0.3107 0.1058 0.0802
H10 0.2998 0.1205 -0.0967
H11 0.3504 -0.0332 -0.0233
H12 0.0697 0.1791 -0.0798
H13 0.0791 0.1669 0.0958
H14 -0.1745 0.1431 0.0184
H15 -0.0351 -0.1503 -0.0073
H16 -0.3607 -0.2649 0.0013

Forces:
C1 11 -8 19
O2 -26 -63 -6
C3 -63 204 17
C4 -2600 2370 281
C5 -218 236 27
C6 -65 9 -1
O7 11 -54 -3
O8 -18 14 2
H9 -5 -5 -11
H10 1 11 -13
H11 -9 17 7
H12 -3 -10 10
H13 -6 -11 -12
H14 2934 -2722 -317
H15 33 17 -2
H16 23 -3 0

# O=C/C=C\C(O)O

Positions:
O1 0.0084 -0.0065 -0.2078
C2 0.1176 0.0149 -0.1586
C3 0.1481 0.0080 -0.0151
C4 0.0553 0.0053 0.0817
C5 -0.0934 0.0097 0.0592
O6 -0.1430 -0.1107 0.0058
O7 -0.1512 0.0285 0.1846
H8 0.2021 0.0413 -0.2239
H9 0.2404 0.0075 0.0079
H10 0.0861 0.0007 0.1854
H11 -0.1184 0.0920 -0.0085
H12 -0.1187 -0.1088 -0.0877
H13 -0.2460 0.0183 0.1738

Forces:
O1 -31 -3 -58
C2 -95 -1 44
C3 -6082 39 -1514
C4 -84 7 -64
C5 5 -39 17
O6 17 23 -20
O7 22 12 22
H8 11 1 -8
H9 6269 -38 1587
H10 5 0 -13
H11 2 10 -10
H12 -2 -3 22
H13 -36 -5 -5

# CC(=O)C[C@@H](C=O)C[C@H]1CO1

Positions:
C1 0.0457 -0.0076 0.2859
C2 0.0319 -0.0808 0.1556
O3 0.1151 -0.1600 0.1167
C4 -0.0935 -0.0516 0.0757
C5 -0.0808 -0.0881 -0.0711
C6 -0.2132 -0.1260 -0.1325
O7 -0.3174 -0.1362 -0.0727
C8 -0.0166 0.0222 -0.1559
C9 0.1204 0.0602 -0.1081
C10 0.1709 0.1963 -0.1233
O11 0.1244 0.1498 0.0040
H12 -0.0475 -0.0114 0.3424
H13 0.0667 0.0970 0.2635
H14 0.1272 -0.0496 0.3442
H15 -0.1744 -0.1096 0.1210
H16 -0.1208 0.0533 0.0883
H17 -0.0176 -0.1773 -0.0787
H18 -0.2094 -0.1452 -0.2414
H19 -0.0095 -0.0111 -0.2598
H20 -0.0795 0.1117 -0.1541
H21 0.1923 -0.0206 -0.1005
H22 0.2990 0.2172 -0.1298
H23 0.1079 0.2709 -0.1699

Forces:
C1 -13 23 20
C2 0 -16 -17
O3 10 -5 -5
C4 -10 15 26
C5 -20 8 19
C6 -10 4 5
O7 20 4 -6
C8 -13 44 -27
C9 139 -93 -43
C10 3521 415 114
O11 97 159 -191
H12 7 0 -9
H13 -1 -8 3
H14 0 -5 -2
H15 6 3 -1
H16 -2 -5 -5
H17 14 -20 -3
H18 -1 -5 -6
H19 3 1 0
H20 4 -23 -1
H21 -9 14 -3
H22 -3898 -612 143
H23 159 99 -13

# C[S@@](=O)[C@H]1CC[C@H](C(F)F)C1

Positions:
C1 -0.1872 -0.1450 -0.2124
S2 -0.0168 -0.1737 -0.1633
O3 0.0674 -0.0915 -0.2540
C4 -0.0219 -0.0860 -0.0044
C5 0.1174 -0.0977 0.0614
C6 0.1763 0.0435 0.0557
C7 0.0554 0.1373 0.0606
C8 0.0086 0.1639 0.2014
F9 -0.0363 0.0496 0.2612
F10 -0.0966 0.2502 0.2004
C11 -0.0502 0.0640 -0.0230
H12 -0.1996 -0.1915 -0.3098
H13 -0.2050 -0.0380 -0.2197
H14 -0.2541 -0.1914 -0.1400
H15 -0.0982 -0.1362 0.0551
H16 0.1809 -0.1698 0.0101
H17 0.1058 -0.1308 0.1643
H18 0.2267 0.0579 -0.0397
H19 0.2484 0.0625 0.1353
H20 0.0787 0.2351 0.0184
H21 0.0859 0.2061 0.2655
H22 -0.1518 0.0913 0.0045
H23 -0.0353 0.0880 -0.1193

Forces:
C1 8 -5 15
S2 -18 19 14
O3 11 9 1
C4 -4 -72 59
C5 -18 9 -11
C6 -9 15 18
C7 -23 -39 84
C8 11 12 -16
F9 -1 -3 3
F10 2 3 -1
C11 -504 -794 3217
H12 -4 2 -5
H13 -4 2 1
H14 1 3 -4
H15 13 -4 -6
H16 7 -8 0
H17 2 -6 12
H18 13 0 -12
H19 0 1 -5
H20 2 3 -16
H21 2 2 7
H22 -1 -19 63
H23 516 870 -3417

# COC(=O)C(=O)C(=O)[SiH3]

Positions:
C1 0.1122 -0.0931 0.2837
O2 0.0996 -0.0188 0.1611
C3 0.0502 -0.0887 0.0597
O4 0.0183 -0.2044 0.0613
C5 0.0375 -0.0040 -0.0661
O6 0.1298 0.0160 -0.1412
C7 -0.1012 0.0527 -0.0975
O8 -0.1886 0.0429 -0.0138
Si9 -0.1218 0.1410 -0.2674
H10 0.1516 -0.0228 0.3559
H11 -0.0142 -0.1414 0.3236
H12 0.1803 -0.1765 0.2695
H13 -0.0355 0.2602 -0.2689
H14 -0.2637 0.1782 -0.2763
H15 -0.0838 0.0476 -0.3745

Forces:
C1 -3352 -1095 815
O2 -82 -197 407
C3 -59 -145 -100
O4 21 85 -19
C5 21 20 -19
O6 -9 -7 19
C7 -41 -10 31
O8 34 3 -27
Si9 12 5 -14
H10 -238 -10 93
H11 3976 1492 -1223
H12 -268 -139 28
H13 -3 -4 -1
H14 -6 -2 0
H15 -4 6 9

# O=C(O)C/C=C\CCl

Positions:
O1 -0.1966 -0.0198 -0.1972
C2 -0.1540 0.0694 -0.1289
O3 -0.1731 0.1996 -0.1582
C4 -0.0763 0.0536 -0.0007
C5 -0.0344 -0.0879 0.0232
C6 0.0854 -0.1292 0.0648
C7 0.2030 -0.0427 0.0932
Cl8 0.2340 -0.0348 0.2702
H9 -0.2255 0.2018 -0.2393
H10 0.0066 0.1239 -0.0021
H11 -0.1427 0.0874 0.0794
H12 -0.1109 -0.1623 0.0050
H13 0.1004 -0.2351 0.0815
H14 0.2937 -0.0833 0.0493
H15 0.1875 0.0802 0.0533

Forces:
O1 -15 -22 -27
C2 13 -8 34
O3 9 14 17
C4 -40 19 -16
C5 -19 12 -7
C6 -24 245 -35
C7 -433 3261 -914
Cl8 -28 32 -122
H9 -8 -2 -17
H10 -34 -20 -5
H11 1 -7 2
H12 3 1 0
H13 45 1 6
H14 -5 183 -46
H15 534 -3709 1130